Bonds broken and formed (calculated, isolated molecules, 298.15 K, bond dissociation enthalpies in kcal/mol, ±0.5 kcal/mol)

COCNC(=O)NCS + OO (hydrogen peroxide) -> O=C(O)NCS + COCNO
Broken: C-N in COCNC(=O)NCS 97.7, O-O in OO (hydrogen peroxide) 50.1
Formed: C-O in O=C(O)NCS 110.2, N-O in COCNO 63.4
ΔH = 147.8 - 173.6 = -25.8 kcal/mol